## Isomers (calculated, gas phase, 298.15 K)

### C7H13O4P (±0.9 kJ/mol)

isomer: enthalpy above the lowest of these (kJ/mol)
C=CC/C=C/OP(=O)(OC)OC: 0
C=CC/C=C\OP(=O)(OC)OC: 0

### C8H13O2PS (±0.9 kJ/mol)

C=C/C=C(\C(=O)[S@@](C)=O)P(C)C: 5
C=C/C=C(/C(=O)[S@@](C)=O)P(C)C: 0

### C11H11F2NO2 (±1.1 kJ/mol)

Nc1ccc(/C=C\C(=O)OCC(F)F)cc1: 21
Nc1ccc(/C=C/C(=O)OCC(F)F)cc1: 0

### C8H13BrOS (±2 kJ/mol)

C=C[C@@H](Br)C[C@H](C=C)[S@](C)=O: 144
O[C@@H](Br)[C@@H]1CCC[C@H]2SC[C@@H]12: 0

### C7H10O3 (±1.9 kJ/mol)

C#CCC[C@@H](OC)C(=O)O: 44
C#CC[C@@H](COC)C(=O)O: 39
C#C[C@@H](CCCO)C(=O)O: 13
C=C[C@@H](C[C@@H]1CO1)C(=O)O: 0

### C6H8N2O (±0.8 kJ/mol)

CCC(=O)/N=C\CC#N: 6
CCC(=O)/N=C/CC#N: 0

### C6H7ClOS (±1.7 kJ/mol)

S[C@@H](Cl)Cc1ccco1: 5
SC[C@@H](Cl)c1ccco1: 0

### C10H19F (±0.9 kJ/mol)

CC(C)(C)[C@H]1CC[C@H](F)CC1: 0
CC(C)(C)[C@H]1CC[C@@H](F)CC1: 0